# Computed conformers (gas phase, atoms numbered as in the SMILES, hydrogens last, from a machine-learned potential, ±0.1 kcal/mol)

## FC(F)(F)[C@@H]1CCC[C@@H](C2CC2)O1

conformer,shape,ΔE (kcal/mol)
1,F1-C2-C5-C6 -62°; C8-C9-C10-C11 -158°; C2 on C5 axial; C10 on C9 equatorial,0.00
2,F1-C2-C5-C6 58°; C8-C9-C10-C11 -27°; C2 on C5 axial; C10 on C9 equatorial,1.81
3,F1-C2-C5-C6 -176°; C8-C9-C10-C11 85°,2.74
4,F1-C2-C5-C6 -62°; C8-C9-C10-C11 -89°,3.63
5,F1-C2-C5-C6 -176°; C8-C9-C10-C11 -26°,3.68

## F[C@@H]1CCC[C@@H](Br)O1

conformer,shape,ΔE (kcal/mol)
1,F1 on C2 equatorial; Br7 on C6 axial,0.00
2,F1 on C2 axial; Br7 on C6 equatorial,0.94
3,differs in other angles,4.94
4,differs in other angles,5.41

16
F[C@@H]1CCC[C@@H](Br)O1 conformer 1, 0.00 kcal/mol
F -0.0581 -2.7119 -0.6013
C -0.0018 -1.5022 0.0184
C -1.1679 -0.6417 -0.3917
C -0.9888 0.7570 0.1914
C 0.3642 1.3102 -0.2321
C 1.4775 0.3271 0.0703
Br 1.8266 0.3188 2.0403
O 1.2294 -0.9483 -0.3921
H 0.0312 -1.6753 1.0969
H -1.1869 -0.6082 -1.4822
H -2.0896 -1.1072 -0.0459
H -1.7877 1.4151 -0.1457
H -1.0410 0.7151 1.2807
H 0.5831 2.2620 0.2467
H 0.3756 1.4629 -1.3149
H 2.4343 0.6266 -0.3388

16
F[C@@H]1CCC[C@@H](Br)O1 conformer 2, 0.94 kcal/mol
F 1.3731 1.3828 1.1096
C 0.6983 0.1935 1.3563
C 1.1119 -0.8145 0.3086
C 0.5731 -0.4170 -1.0590
C -0.9313 -0.1743 -0.9601
C -1.1879 0.8473 0.1220
Br -3.0860 1.1063 0.3935
O -0.6689 0.4436 1.3732
H 0.9508 -0.1125 2.3681
H 2.1981 -0.8898 0.3091
H 0.7054 -1.7820 0.6082
H 0.7823 -1.1960 -1.7906
H 1.0725 0.4911 -1.4001
H -1.4510 -1.0967 -0.6963
H -1.3415 0.1892 -1.9008
H -0.7988 1.8291 -0.1417

16
F[C@@H]1CCC[C@@H](Br)O1 conformer 3, 4.94 kcal/mol
F 1.3143 -2.0640 0.6201
C 1.2681 -0.8854 -0.0823
C 0.9234 0.2413 0.8645
C -0.5729 0.2270 1.1314
C -1.3362 0.4631 -0.1754
C -0.5595 -0.0691 -1.3772
Br 0.4190 1.4189 -2.3007
O 0.3003 -1.1051 -1.0845
H 2.2383 -0.7648 -0.5628
H 1.2328 1.1882 0.4245
H 1.5022 0.0853 1.7728
H -0.8431 -0.7429 1.5482
H -0.8417 0.9814 1.8674
H -2.2908 -0.0641 -0.1506
H -1.5498 1.5180 -0.3267
H -1.2044 -0.4279 -2.1688

16
F[C@@H]1CCC[C@@H](Br)O1 conformer 4, 5.41 kcal/mol
F -2.4241 -0.5867 -0.6615
C -1.4457 0.3669 -0.4348
C -0.2412 0.0437 -1.3043
C 1.0219 0.5476 -0.6170
C 1.1974 -0.1624 0.7341
C -0.1714 -0.5653 1.2648
Br -0.1697 -0.7189 3.1904
O -1.1415 0.3995 0.9224
H -1.8918 1.3333 -0.6571
H -0.3788 0.4887 -2.2874
H -0.1965 -1.0381 -1.4402
H 1.8938 0.3870 -1.2477
H 0.9358 1.6221 -0.4550
H 1.8039 -1.0624 0.6320
H 1.6915 0.4911 1.4492
H -0.4835 -1.5460 0.9120

## F[C@@H]1CCC[C@@H](C(F)(F)F)O1

conformer,shape,ΔE (kcal/mol)
1,C5-C6-C7-F8 179°; F1 on C2 axial; C7 on C6 equatorial,0.00
2,C5-C6-C7-F8 -177°,4.08
3,C5-C6-C7-F8 -60°; F1 on C2 equatorial; C7 on C6 axial,4.68
4,C5-C6-C7-F8 -177°,7.64

19
F[C@@H]1CCC[C@@H](C(F)(F)F)O1 conformer 1, 0.00 kcal/mol
F 1.5951 -1.1924 -1.4035
C 1.6266 -0.6156 -0.1393
C 0.8314 -1.4917 0.8020
C -0.6534 -1.4382 0.4644
C -1.1106 0.0149 0.3979
C -0.2260 0.7625 -0.5830
C -0.5413 2.2437 -0.6318
F 0.2556 2.8923 -1.4765
F -0.4250 2.8245 0.5633
F -1.8032 2.4215 -1.0458
O 1.1451 0.6803 -0.2248
H 2.6720 -0.5233 0.1431
H 1.2214 -2.5065 0.7440
H 1.0021 -1.1214 1.8143
H -1.2289 -1.9835 1.2103
H -0.8277 -1.9223 -0.4979
H -1.0175 0.4844 1.3785
H -2.1502 0.0895 0.0829
H -0.3656 0.3813 -1.5981

19
F[C@@H]1CCC[C@@H](C(F)(F)F)O1 conformer 2, 4.08 kcal/mol
F 1.1652 0.7484 -2.3268
C 1.3883 0.2364 -1.0592
C 0.8965 -1.2008 -1.0234
C 0.4620 -1.5419 0.3965
C -0.7155 -0.6465 0.8002
C -0.5977 0.6950 0.0719
C -1.2222 1.8306 0.8531
F -1.1737 2.9792 0.1845
F -0.6277 2.0196 2.0311
F -2.5115 1.5508 1.0901
O 0.7607 1.0432 -0.1221
H 2.4538 0.3328 -0.8655
H 1.6838 -1.8591 -1.3841
H 0.0549 -1.2932 -1.7119
H 0.1851 -2.5910 0.4744
H 1.2994 -1.3790 1.0752
H -1.6638 -1.1088 0.5287
H -0.7219 -0.4877 1.8772
H -1.1156 0.6722 -0.8899

19
F[C@@H]1CCC[C@@H](C(F)(F)F)O1 conformer 3, 4.68 kcal/mol
F 0.8759 -1.3095 2.4895
C 0.5251 -0.4649 1.4781
C -0.9670 -0.2565 1.4798
C -1.3795 0.5344 0.2443
C -0.8799 -0.1870 -1.0025
C 0.6032 -0.5334 -0.9181
C 1.5142 0.6426 -1.2592
F 1.2687 1.0632 -2.5064
F 1.3456 1.6968 -0.4461
F 2.7966 0.2972 -1.1940
O 0.9738 -1.1151 0.3128
H 1.0758 0.4663 1.6289
H -1.4346 -1.2427 1.4767
H -1.2497 0.2540 2.3992
H -0.9710 1.5437 0.2922
H -2.4633 0.6300 0.2040
H -1.0636 0.3947 -1.9047
H -1.4188 -1.1294 -1.1060
H 0.8481 -1.2846 -1.6684

19
F[C@@H]1CCC[C@@H](C(F)(F)F)O1 conformer 4, 7.64 kcal/mol
F -2.4031 -0.3614 1.5357
C -1.2533 -0.4564 0.8126
C -0.0893 -0.7883 1.7282
C 1.2185 -0.2255 1.1560
C 1.1139 -0.1104 -0.3596
C -0.0014 0.8808 -0.6832
C -0.5145 0.7210 -2.1051
F -1.4361 1.6309 -2.4033
F -1.0580 -0.4853 -2.3114
F 0.4941 0.8611 -2.9759
O -1.0892 0.8072 0.2192
H -1.4219 -1.2141 0.0448
H -0.0347 -1.8705 1.8442
H -0.3054 -0.3583 2.7046
H 1.4064 0.7653 1.5708
H 2.0613 -0.8546 1.4344
H 2.0425 0.2430 -0.8021
H 0.8950 -1.0861 -0.7973
H 0.3752 1.9018 -0.6125

## F[C@@H]1CCC[C@H](C(F)(F)F)O1

conformer,shape,ΔE (kcal/mol)
1,C5-C6-C7-F8 -59°; F1 on C2 equatorial; C7 on C6 equatorial,0.00
2,C5-C6-C7-F8 -57°,1.28
3,C5-C6-C7-F8 179°,1.89

19
F[C@@H]1CCC[C@H](C(F)(F)F)O1 conformer 1, 0.00 kcal/mol
F 0.3314 1.4586 2.5588
C 0.3506 0.4748 1.6207
C 1.6165 0.5443 0.8047
C 1.5456 -0.4858 -0.3193
C 0.2613 -0.3002 -1.1209
C -0.9193 -0.3036 -0.1634
C -2.2356 -0.0273 -0.8628
F -2.2385 1.1494 -1.4865
F -3.2585 -0.0417 -0.0127
F -2.4600 -0.9752 -1.7839
O -0.7845 0.6916 0.8280
H 0.2526 -0.4857 2.1428
H 1.6903 1.5544 0.3999
H 2.4732 0.3681 1.4540
H 1.5640 -1.4929 0.1063
H 2.4158 -0.4007 -0.9674
H 0.2788 0.6560 -1.6452
H 0.1404 -1.0928 -1.8578
H -1.0240 -1.2912 0.3045

19
F[C@@H]1CCC[C@H](C(F)(F)F)O1 conformer 2, 1.28 kcal/mol
F 0.0988 -0.5818 2.2369
C 0.2841 -1.3108 1.0664
C 1.5818 -0.8698 0.4377
C 1.5467 0.6322 0.1207
C 0.1078 1.1168 -0.0990
C -0.7308 -0.0188 -0.6533
C -2.1654 0.4011 -0.9101
F -2.7594 0.8690 0.1850
F -2.8985 -0.6106 -1.3715
F -2.1916 1.3723 -1.8344
O -0.8059 -1.1271 0.2324
H 0.2705 -2.3582 1.3560
H 1.7103 -1.4569 -0.4729
H 2.4044 -1.1187 1.1047
H 1.9923 1.1970 0.9361
H 2.1467 0.8230 -0.7681
H -0.3341 1.4360 0.8426
H 0.0782 1.9566 -0.7904
H -0.3356 -0.3514 -1.6190

19
F[C@@H]1CCC[C@H](C(F)(F)F)O1 conformer 3, 1.89 kcal/mol
F 1.6894 0.6813 1.1356
C 0.5045 1.3325 0.8161
C -0.6131 0.7489 1.6669
C -1.2997 -0.4334 0.9753
C -0.3486 -1.0786 -0.0228
C -0.0150 -0.0387 -1.0788
C 1.1309 -0.4701 -1.9801
F 1.3889 0.4473 -2.9113
F 2.2590 -0.7054 -1.3175
F 0.7883 -1.6034 -2.6140
O 0.2844 1.2470 -0.5482
H 0.6711 2.3882 1.0115
H -1.3325 1.5378 1.8807
H -0.1676 0.4479 2.6135
H -2.1855 -0.0859 0.4405
H -1.6368 -1.1604 1.7110
H 0.5595 -1.4154 0.4759
H -0.8054 -1.9363 -0.5121
H -0.8716 0.0967 -1.7422

## F[C@@H]1CCC[C@@H](Cc2ccccc2)O1

conformer,shape,ΔE (kcal/mol)
1,C5-C6-C7-C8 -65°; C6-C7-C8-C9 103°; F1 on C2 axial; C7 on C6 equatorial,0.00
2,C5-C6-C7-C8 53°; C6-C7-C8-C9 -103°; F1 on C2 axial; C7 on C6 equatorial,0.42
3,C5-C6-C7-C8 -173°; C6-C7-C8-C9 96°; F1 on C2 axial; C7 on C6 equatorial,0.79
4,C5-C6-C7-C8 -63°; C6-C7-C8-C9 -76°,3.94
5,C5-C6-C7-C8 57°; C6-C7-C8-C9 74°,4.45

## F[C@@H]1CCC[C@H](Cc2ccccc2)O1

conformer,shape,ΔE (kcal/mol)
1,C5-C6-C7-C8 66°; C6-C7-C8-C9 76°; F1 on C2 equatorial; C7 on C6 equatorial,0.00
2,C5-C6-C7-C8 -52°; C6-C7-C8-C9 -72°; F1 on C2 equatorial; C7 on C6 equatorial,0.35
3,C5-C6-C7-C8 68°; C6-C7-C8-C9 76°,1.59
4,C5-C6-C7-C8 64°; C6-C7-C8-C9 78°,2.16
5,C5-C6-C7-C8 -49°; C6-C7-C8-C9 107°,2.25